# Isomers (computed, gas phase, 298.15 K)

## C4H8N2O (±0.17 kcal/mol)

isomer	relative enthalpy (kcal/mol)
N/C=N\C[C@H]1CO1	0.0
N/C=N/C[C@H]1CO1	0.1

## C7H5N7O2S (±0.3 kcal/mol)

isomer	relative enthalpy (kcal/mol)
COC(=O)/C(=N\c1nnns1)c1nccnn1	0.0
COC(=O)/C(=N/c1nnns1)c1nccnn1	0.5

## C10H13NO2 (±0.2 kcal/mol)

isomer	relative enthalpy (kcal/mol)
CC#C/C=N\OC(=O)CC1CCC1	0.0
CC#C/C=N/OC(=O)CC1CCC1	0.1

## C11H11FO3 (±0.2 kcal/mol)

isomer	relative enthalpy (kcal/mol)
CC(=O)O/C=C/[C@H](O)c1ccc(F)cc1	0.0
CC(=O)O/C=C\[C@H](O)c1ccc(F)cc1	0.4

## C8H11F3O (±0.2 kcal/mol)

isomer	relative enthalpy (kcal/mol)
FC(F)(F)[C@H]1CO[C@H](C2CC2)C1	0.0
FC(F)(F)[C@H]1CO[C@@H](C2CC2)C1	0.2

## C7H9ClN2O2S (±0.6 kcal/mol)

isomer	relative enthalpy (kcal/mol)
Nc1cccc(S(=O)(=O)NCCl)c1	0.0
CCc1ccc(Cl)c(S(N)(=O)=O)n1	3.7
NCNS(=O)(=O)c1cccc(Cl)c1	5.7